## Effects of one substituent (computed, isolated molecules, 298.15 K, ±0.5 kcal/mol)

### Bond dissociation enthalpy

| substituent | molecule | product | bond dissociation enthalpy (kcal/mol) |
| --- | --- | --- | --- |
| tert-butyl | CSc1cccc(S(=O)(=O)NCC(C)(C)C)c1 | CSc1cccc(S(=O)(=O)[N]CC(C)(C)C)c1 + [H] | 101.9 |
| methoxy | COCNS(=O)(=O)c1cccc(SC)c1 | COC[N]S(=O)(=O)c1cccc(SC)c1 + [H] | 104.1 |
| methylsulfonyl | CSc1cccc(S(=O)(=O)NCS(C)(=O)=O)c1 | CSc1cccc(S(=O)(=O)[N]CS(C)(=O)=O)c1 + [H] | 102.3 |
| carbamoyl | CSc1cccc(S(=O)(=O)NCC(N)=O)c1 | CSc1cccc(S(=O)(=O)[N]CC(N)=O)c1 + [H] | 102.4 |
| hydroxymethyl | CSc1cccc(S(=O)(=O)NCCO)c1 | CSc1cccc(S(=O)(=O)[N]CCO)c1 + [H] | 101.5 |

| substituent | molecule | product | bond dissociation enthalpy (kcal/mol) |
| --- | --- | --- | --- |
| carboxymethyl | COP(OC)OCCC(=O)O | [CH3] + COP([O])OCCC(=O)O | 58.7 |
| 2-hydroxyethyl | COP(OC)OCCCO | [CH3] + COP([O])OCCCO | 54.2 |
| trimethylsilyl | COP(OC)OC[Si](C)(C)C | [CH3] + COP([O])OC[Si](C)(C)C | 57.2 |
| cyclopropyl | COP(OC)OCC1CC1 | [CH3] + COP([O])OCC1CC1 | 57.4 |
| methylsulfinyl | COP(OC)OCS(C)=O | [CH3] + COP([O])OCS(C)=O | 60.1 |

### Deprotonation enthalpy

| substituent | molecule | product | deprotonation enthalpy (kcal/mol) |
| --- | --- | --- | --- |
| carbamoyl | CC(=O)OCC(=O)C(O)C(N)=O | CC(=O)O[CH-]C(=O)C(O)C(N)=O | 344.2 |
| H | CC(=O)OCC(=O)CO | CC(=O)O[CH-]C(=O)CO | 351.5 |
| ethyl | CCC(O)C(=O)COC(C)=O | CCC(O)C(=O)[CH-]OC(C)=O | 350.5 |
| hydroxy | CC(=O)OCC(=O)C(O)O | CC(=O)O[CH-]C(=O)C(O)O | 343.1 |
| hydroxymethyl | CC(=O)OCC(=O)C(O)CO | CC(=O)O[CH-]C(=O)C(O)CO | 349.3 |